**Bond dissociation enthalpy by substituent (computed, isolated molecules, 298.15 K, from a machine-learned potential, ±2 kJ/mol)**

| substituent | molecule | product | bond dissociation enthalpy (kJ/mol) |
| --- | --- | --- | --- |
| trifluoromethyl | CC(C)(C)CCCCC(F)(F)F | CC(C)(C)CCC[CH]C(F)(F)F + [H] | 428 |
| aminomethyl | CC(C)(C)CCCCCN | CC(C)(C)CCC[CH]CN + [H] | 414 |
| bromo | CC(C)(C)CCCCBr | CC(C)(C)CCC[CH]Br + [H] | 413 |
| acetoxy | CC(=O)OCCCCC(C)(C)C | CC(=O)O[CH]CCCC(C)(C)C + [H] | 410 |
| carboxy | CC(C)(C)CCCCC(=O)O | CC(C)(C)CCC[CH]C(=O)O + [H] | 393 |
| methylthio | CSCCCCC(C)(C)C | CS[CH]CCCC(C)(C)C + [H] | 388 |
| nitro | CC(C)(C)CCCC[N+](=O)[O-] | CC(C)(C)CCC[CH][N+](=O)[O-] + [H] | 405 |
| peroxycarboxy | CC(C)(C)CCCCC(=O)OO | CC(C)(C)CCC[CH]C(=O)OO + [H] | 394 |

| substituent | molecule | product | bond dissociation enthalpy (kJ/mol) |
| --- | --- | --- | --- |
| formyl | O=Cc1nc2ccccc2[nH]1 | O=Cc1nc2c[c]ccc2[nH]1 + [H] | 474 |
| isopropyl | CC(C)c1nc2ccccc2[nH]1 | CC(C)c1nc2c[c]ccc2[nH]1 + [H] | 473 |
| hydroxymethyl | OCc1nc2ccccc2[nH]1 | OCc1nc2c[c]ccc2[nH]1 + [H] | 473 |
| bromo | Brc1nc2ccccc2[nH]1 | Brc1nc2c[c]ccc2[nH]1 + [H] | 474 |
| aminomethyl | NCc1nc2ccccc2[nH]1 | NCc1nc2c[c]ccc2[nH]1 + [H] | 473 |
| cyclopropyl | c1ccc2[nH]c(C3CC3)nc2c1 | [c]1ccc2[nH]c(C3CC3)nc2c1 + [H] | 473 |
| carboxy | O=C(O)c1nc2ccccc2[nH]1 | O=C(O)c1nc2c[c]ccc2[nH]1 + [H] | 474 |
| methoxy | COc1nc2ccccc2[nH]1 | COc1nc2c[c]ccc2[nH]1 + [H] | 473 |

| substituent | molecule | product | bond dissociation enthalpy (kJ/mol) |
| --- | --- | --- | --- |
| propargyl | C#CCCc1cccc(C(=O)OC)c1 | C#CCCc1[c]c(C(=O)OC)ccc1 + [H] | 475 |
| hydroxy | COC(=O)c1cccc(CO)c1 | COC(=O)c1[c]c(CO)ccc1 + [H] | 477 |
| aminomethyl | COC(=O)c1cccc(CCN)c1 | COC(=O)c1[c]c(CCN)ccc1 + [H] | 475 |
| H | COC(=O)c1cccc(C)c1 | COC(=O)c1[c]c(C)ccc1 + [H] | 475 |
| chloro | COC(=O)c1cccc(CCl)c1 | COC(=O)c1[c]c(CCl)ccc1 + [H] | 477 |
| chloromethyl | COC(=O)c1cccc(CCCl)c1 | COC(=O)c1[c]c(CCCl)ccc1 + [H] | 475 |
| methoxymethyl | COCCc1cccc(C(=O)OC)c1 | COCCc1[c]c(C(=O)OC)ccc1 + [H] | 475 |
| amino | COC(=O)c1cccc(CN)c1 | COC(=O)c1[c]c(CN)ccc1 + [H] | 475 |